## Tautomers (calculated, isolated molecules, 298.15 K, ±2 kJ/mol)

tautomer A: tautomer B | ΔH (A to B) (kJ/mol) | ΔG (A to B) (kJ/mol)
Cc1ccc2[nH]c([N+](=O)[O-])nc2c1: Cc1ccc2nc([N+](=O)[O-])[nH]c2c1 | -1 | -1
Cc1nc2cc(-c3ccccc3)ccc2[nH]1: Cc1nc2ccc(-c3ccccc3)cc2[nH]1 | -1 | 0
C=C1Nc2ccc(-c3ccccc3)cc2N1: Cc1nc2ccc(-c3ccccc3)cc2[nH]1 | -86 | -85
C=C1Nc2ccc(C#N)cc2N1: Cc1nc2ccc(C#N)cc2[nH]1 | -84 | -83
Cc1nc2cc(C#N)ccc2[nH]1: Cc1nc2ccc(C#N)cc2[nH]1 | 0 | 0
C=C1Nc2ccc(C(C)C)cc2N1: Cc1nc2ccc(C(C)C)cc2[nH]1 | -86 | -86
Cc1nc2cc(C(C)C)ccc2[nH]1: Cc1nc2ccc(C(C)C)cc2[nH]1 | 0 | 0